Computed geometry (isolated molecules, Å, at the energy minimum)

C[S@](=O)C[C@@H](C#N)CC#N, C6H8N2OS:

18
C[S@](=O)C[C@@H](C#N)CC#N
C 2.6734 -0.9998 -0.2316
N -0.7178 3.1039 -0.5454
C -1.1578 2.0415 -0.6628
H -1.6494 -1.1903 0.2637
C -1.6622 0.6746 -0.7824
C -1.9000 0.3217 1.6548
S 0.9666 -1.4787 -0.4912
C -1.2617 -0.1829 0.4344
N -2.3958 0.7186 2.6208
O 0.6010 -1.0670 -1.8695
H 2.9344 -1.1441 0.8153
C 0.2583 -0.2523 0.6366
H 0.7168 0.7209 0.4539
H 2.7941 0.0389 -0.5324
H -1.2333 0.2234 -1.6756
H 0.5005 -0.5824 1.6468
H -2.7461 0.7014 -0.8757
H 3.2791 -1.6475 -0.8597

Rotational constants (GHz): 1.645, 0.755, 0.636

O=C(N[C@H]1CN[C@H](CCc2cnc[nH]2)[C@@H]2C[C@@H]21)c1ccccc1, C18H22N4O:

45
O=C(N[C@H]1CN[C@H](CCc2cnc[nH]2)[C@@H]2C[C@@H]21)c1ccccc1
C -1.7063 0.0796 -0.5108
C -0.5503 5.5675 1.5140
H 1.4392 -0.8410 -1.1185
H 2.1217 -3.2536 -1.0883
N -0.1952 -5.6432 -0.5376
C 0.8409 4.4023 -0.0694
C -0.4854 -1.4750 1.7407
H -0.2615 7.6872 1.6333
C -0.3325 0.0067 1.5701
C 0.5686 -0.9275 0.8067
H -2.2181 -0.8672 -0.3021
C 0.1062 -2.4982 -1.1351
C -0.2343 -6.8463 -1.1752
N -0.8464 2.0979 0.4501
H -0.3142 2.1477 -0.4020
H -0.7861 -5.3528 0.2196
H -0.1536 -1.9115 2.6709
H 0.0989 0.5554 2.3958
O -1.4081 3.0438 2.4224
H -2.3893 0.7023 -1.0863
H -0.9466 -7.6109 -0.9182
C 0.0481 6.7682 1.1564
H 1.1830 3.4878 -0.5357
H 1.5814 -1.0075 1.1758
C -0.1660 4.3790 0.8954
C 1.0492 6.7881 0.1897
H 0.0375 -2.5372 -2.2256
C 1.3502 -5.7274 -2.0600
N -0.4675 -0.0714 -1.2660
H -0.8783 -2.7724 -0.7469
H -2.2584 0.9351 1.3991
H -1.3584 -1.9447 1.3102
H -0.6706 -0.3090 -2.2276
C 1.4493 5.6031 -0.4172
H 2.1723 -5.5158 -2.7219
H 1.5208 7.7212 -0.0839
C 1.1476 -3.5185 -0.6731
N 0.6838 -6.9338 -2.1033
C 0.8281 -4.9089 -1.0966
H 2.2377 5.6109 -1.1565
C 0.4521 -1.0713 -0.7075
C -1.3663 0.7879 0.7917
H -1.3166 5.5238 2.2742
C -0.8530 3.1214 1.3347
H 1.2462 -3.4717 0.4143

Rotational constants (GHz): 0.888, 0.084, 0.080

O=C(N[C@H]1CN[C@@H](CCc2cnc[nH]2)[C@H]2C[C@H]21)c1ccccc1, C18H22N4O:

45
O=C(N[C@H]1CN[C@@H](CCc2cnc[nH]2)[C@H]2C[C@H]21)c1ccccc1
C 3.0525 -2.9416 -4.8282
H -1.9872 2.9848 2.1239
C -0.5151 -1.0643 0.7053
C -0.5577 1.6441 4.2590
H -0.0960 3.5510 3.4950
C 2.1619 -3.0219 -3.7663
C -2.0789 0.0929 -0.9111
H -2.0018 0.5794 2.1830
H -1.4453 2.8306 5.8845
C 1.6928 -1.8602 -3.1551
C -0.1349 2.5237 3.1330
C -1.1500 1.8814 5.4712
C 3.4908 -1.7000 -5.2791
H 1.8177 -3.9746 -3.3906
H 3.3885 0.4264 -5.0001
N -1.3315 0.7065 6.1685
H 4.1890 -1.6382 -6.1015
C 0.7316 -2.0213 -2.0195
H -1.2578 -1.5252 1.3620
O 0.6265 -3.0736 -1.4090
C 2.1395 -0.6176 -3.6049
H -2.9714 -0.1788 -1.4566
C -1.0492 2.4717 1.9018
C -1.0847 -1.0364 -0.7141
H 0.0005 -0.1931 3.4107
H 3.4078 -3.8454 -5.3022
H -0.5744 3.0244 1.0857
C -0.8520 -0.2290 5.3829
C -1.5888 1.5047 -1.1430
C -2.2434 1.1444 0.1553
C 3.0376 -0.5386 -4.6634
N -0.3678 0.2831 4.2223
H -1.5899 -1.9896 -0.8801
H -2.1318 2.1218 -1.8423
H -0.0896 -0.1898 -2.3777
H 0.4938 0.7130 0.6904
H -0.5196 1.6752 -1.1241
N -0.0141 -0.9272 -1.6994
H -3.2474 1.5169 0.3099
H 0.3725 -1.6935 0.7174
H -0.8269 -1.2818 5.6050
C -1.3983 1.0711 1.4127
N -0.1995 0.2447 1.2643
H 1.8197 0.2927 -3.1153
H 0.8821 2.2572 2.8395

Rotational constants (GHz): 0.609, 0.103, 0.099

CC[C@H]1CN(C(F)(F)F)CCO1, C7H12F3NO:

24
CC[C@H]1CN(C(F)(F)F)CCO1
H 1.8312 0.7419 -0.0113
C 1.6059 0.0988 2.5019
H -0.5480 1.8074 -1.7271
H -0.8513 0.9367 -4.0525
C -0.5885 -0.6160 1.8644
C -0.0636 0.8795 -2.0376
H 0.9556 1.1312 -2.3381
O -1.3135 -0.3215 -0.4174
H -0.3319 -0.6639 -3.5291
H -2.3592 -1.3973 0.9308
H -0.8420 -2.1574 0.3955
C -0.8167 0.2568 -3.2034
H 0.4983 -0.9864 -1.1197
H -0.5692 -1.3252 2.6883
H -1.1056 0.2949 2.1869
F 1.2295 1.2731 3.0632
C 0.8010 0.5836 0.2989
N 0.7856 -0.3228 1.4505
C 0.0138 -0.0411 -0.8388
F 2.8605 0.2715 2.0874
H -1.8366 0.0154 -2.9141
F 1.6115 -0.7976 3.4882
C -1.3172 -1.2126 0.6804
H 0.3507 1.5511 0.5528

Rotational constants (GHz): 1.915, 0.524, 0.456

Cc1ccc2ccccc2c1, C11H10:

21
Cc1ccc2ccccc2c1
C -1.6924 -0.1771 0.8301
H -2.5640 -1.7512 -0.3675
C 0.5637 0.4752 0.1856
H 1.7192 2.0110 1.1667
C 2.7968 0.1834 -1.4903
C -0.5797 0.6033 1.0147
C 0.5558 -0.4829 -0.8585
C 2.8056 1.1383 -0.4501
H 1.6830 -1.3440 -2.4832
H -2.7615 0.7280 2.4580
H 3.6781 1.7589 -0.3016
H -0.5628 1.3407 1.8085
H -3.7822 0.2210 1.1112
C -0.6008 -1.2831 -1.0366
H -0.6121 -2.0156 -1.8333
C -1.6875 -1.1335 -0.2184
C -2.9056 -0.0418 1.7032
H -3.1256 -0.9808 2.2111
H 3.6616 0.0802 -2.1302
C 1.6957 -0.6098 -1.6883
C 1.7147 1.2797 0.3688

Rotational constants (GHz): 2.828, 0.828, 0.643

FC(F)c1nc[nH]c1/N=C/c1ncns1, C7H5F2N5S:

20
FC(F)c1nc[nH]c1/N=C/c1ncns1
H 2.1316 3.0529 0.3192
C 1.0249 1.6942 -0.8836
H -1.9148 -3.5083 3.7461
C -1.0171 -1.7509 1.2563
C -0.3461 -0.6009 0.6705
N 0.1180 0.6857 -2.5883
H 0.1409 0.0772 1.3656
C 0.2451 0.6005 -1.2232
N 1.3554 2.4118 -2.0003
N -1.0569 -1.9854 2.5480
S -1.8440 -2.9524 0.3567
F 2.2771 1.1957 1.0425
H 0.8498 2.0716 -4.0399
C 1.5270 2.1575 0.4323
N -0.3739 -0.4625 -0.6027
C -1.7607 -3.1337 2.7462
H -0.3962 0.0243 -3.1438
C 0.7935 1.7789 -3.0068
F 0.5005 2.4284 1.2893
N -2.2541 -3.7849 1.7158

Rotational constants (GHz): 1.086, 0.296, 0.242